## Enthalpies of isomers (calculated, isolated molecules, 298.15 K)

### C11H17N5O2 (±1.2 kJ/mol)

isomer: enthalpy above the lowest of these (kJ/mol)
- CCN(C)[C@@]1(C(C)=O)C[C@@H]1NC(=O)c1cnn[nH]1: 0.0
- CCN(C)[C@@]1(C(C)=O)C[C@H]1NC(=O)c1cnn[nH]1: 3.5

### C5H7ClO (±0.7 kJ/mol)

- CCC(=O)/C=C/Cl: 0.0
- CCC(=O)/C=C\Cl: 10.2

### C6H11N3 (±1.7 kJ/mol)

- C/N=C(\CC#N)N(C)C: 0.0
- CN(C)C/C=N/CC#N: 45.2
- [N-]=[N+]=NCCCC1CC1: 152.6

### C16H20BrNO2S (±1.3 kJ/mol)

- CC(=O)[C@@H]1C[C@@](Br)(CO[C@H]2CCc3cccc(C)c3S2)N1: 0.0
- CC(=O)[C@@H]1C[C@](Br)(CO[C@H]2CCc3cccc(C)c3S2)N1: 11.7
- CC(=O)[C@@H]1C[C@@](Br)(CO[C@@H]2CCc3cccc(C)c3S2)N1: 12.5
- CC(=O)[C@@H]1C[C@](Br)(CO[C@@H]2CCc3cccc(C)c3S2)N1: 19.1